Geometry, calculated (gas phase, Å, at the energy minimum)

21
C7H11NO2
H -1.4879 -0.8250 2.8911
H -0.7350 -1.6769 -2.0945
H 0.1848 3.0001 2.1272
H -1.2686 2.5102 1.2106
C -0.5306 1.0457 2.5820
O 1.3149 0.5557 -1.0761
H 0.3024 -1.3912 1.2219
H 0.4180 -2.2122 -0.8700
C -0.5965 -0.8272 0.9464
O -0.0935 1.0471 3.7106
H 2.3964 -0.0902 -3.2845
C 1.4886 -0.6614 -3.1199
C -1.3304 -0.1446 2.0565
N -0.9792 -0.7274 -0.2590
H 1.6828 -1.7276 -3.2358
H -2.2854 0.2061 1.6659
H 0.7439 -0.3847 -3.8673
C -0.3140 2.1800 1.6210
C 0.9327 -0.3688 -1.7537
C -0.1317 -1.3397 -1.2524
H 0.2880 1.8318 0.7798
SMILES: CC(=O)C/C=N/CC(C)=O